Bond dissociation enthalpies (computed, isolated molecules, 298.15 K, machine-learned potential, ±0.019 eV):

O=CCC(O)CC(=O)O:

bond,radicals formed,bond dissociation enthalpy (eV)
C-C,[CH2]C=O + O=C(O)C[CH]O,3.471
C-C,O=CC[CH]O + [CH2]C(=O)O,3.623
C-C,[CH]=O + [CH2]C(O)CC(=O)O,3.672
C-H,O=[C]CC(O)CC(=O)O + [H],3.887
C-H,O=C[CH]C(O)CC(=O)O + [H],3.991
C-H,O=CC[C](O)CC(=O)O + [H],4.079
C-C,[CH2]C(O)CC=O + O=[C]O,4.087
C-H,O=CCC(O)[CH]C(=O)O + [H],4.139
C-O,O=CC[CH]CC(=O)O + [OH],4.243
C-O,O=[C]CC(O)CC=O + [OH],4.767
O-H,[O]C(CC=O)CC(=O)O + [H],4.770
O-H,[O]C(=O)CC(O)CC=O + [H],4.795

O=CCC(O)CO:

bond,radicals formed,bond dissociation enthalpy (eV)
C-C,[CH2]C=O + O[CH]CO,3.523
C-C,O=CC[CH]O + [CH2]O,3.698
C-C,[CH]=O + [CH2]C(O)CO,3.718
C-H,O=[C]CC(O)CO + [H],3.901
C-H,O=C[CH]C(O)CO + [H],4.027
C-H,O=CC[C](O)CO + [H],4.099
C-H,O=CCC(O)[CH]O + [H],4.120
C-O,[CH2]C(O)CC=O + [OH],4.192
C-O,O=CC[CH]CO + [OH],4.231
O-H,[O]CC(O)CC=O + [H],4.613
O-H,[O]C(CO)CC=O + [H],4.737

O=CCC(O)Cl:

bond,radicals formed,bond dissociation enthalpy (eV)
C-C,[CH2]C=O + O[CH]Cl,3.528
C-Cl,O=CC[CH]O + [Cl],3.576
C-C,[CH]=O + [CH2]C(O)Cl,3.640
C-H,O=[C]CC(O)Cl + [H],3.922
C-H,O=C[CH]C(O)Cl + [H],3.995
C-H,O=CC[C](O)Cl + [H],4.129
C-O,O=CC[CH]Cl + [OH],4.222
O-H,[O]C(Cl)CC=O + [H],4.702

O=CCC(O)S:

bond,radicals formed,bond dissociation enthalpy (eV)
C-S,O=CC[CH]O + [SH],3.057
C-C,[CH2]C=O + O[CH]S,3.347
C-C,[CH]=O + [CH2]C(O)S,3.593
S-H,O=CCC(O)[S] + [H],3.791
C-H,O=[C]CC(O)S + [H],3.907
C-O,O=CC[CH]S + [OH],3.929
C-H,O=CC[C](O)S + [H],3.968
C-H,O=C[CH]C(O)S + [H],3.980
O-H,[O]C(S)CC=O + [H],4.594

O=CCC(O)[N+](=O)[O-]:

bond,radicals formed,bond dissociation enthalpy (eV)
C-N,O=CC[CH]O + O=[N+][O-],2.527
C-C,[CH2]C=O + O=[N+]([O-])[CH]O,3.107
C-C,[CH]=O + [CH2]C(O)[N+](=O)[O-],3.633
C-H,O=CC[C](O)[N+](=O)[O-] + [H],3.724
C-H,O=[C]CC(O)[N+](=O)[O-] + [H],3.938
C-H,O=C[CH]C(O)[N+](=O)[O-] + [H],4.066
C-O,O=CC[CH][N+](=O)[O-] + [OH],4.140
O-H,[O]C(CC=O)[N+](=O)[O-] + [H],4.746

C=C(C)C(O)Cl:

bond,radicals formed,bond dissociation enthalpy (eV)
C-Cl,C=C(C)[CH]O + [Cl],3.032
C-O,C=C(C)[CH]Cl + [OH],3.610
C-H,C=C(C)[C](O)Cl + [H],3.668
C-H,[CH2]C(=C)C(O)Cl + [H],3.904
C-C,C=[C]C + O[CH]Cl,4.156
C-C,C=[C]C(O)Cl + [CH3],4.392
O-H,C=C(C)C([O])Cl + [H],4.640
C-H,[CH]=C(C)C(O)Cl + [H],4.878